## Computed bond lengths and angles of COC[P@@](C)[C@@]1(/C=N/O)OCC[C@@H](NS(=O)(=O)[C@@H]2CCCO2)[C@@H]1Br (isolated molecules, atoms numbered as in the SMILES, hydrogens last)

bond: length (Å)
- C1-O2: 1.414
- O2-C3: 1.413
- C3-P4: 1.865
- P4-C5: 1.836
- P4-C6: 1.890
- C6-C7: 1.506
- C7=N8: 1.272
- N8-O9: 1.397
- C6-O10: 1.429
- O10-C11: 1.431
- C11-C12: 1.512
- C12-C13: 1.528
- C13-N14: 1.471
- N14-S15: 1.630
- S15=O16: 1.432
- S15=O17: 1.428
- S15-C18: 1.814
- C18-C19: 1.522
- C19-C20: 1.531
- C20-C21: 1.532
- C21-O22: 1.442
- C13-C23: 1.524
- C23-Br24: 1.956
- C23-C6: 1.539
- O22-C18: 1.399

angle: value (degrees)
- C1-O2-C3: 112.2
- O2-C3-P4: 109.2
- C3-P4-C5: 96.9
- C3-P4-C6: 98.8
- C5-P4-C6: 99.8
- P4-C6-C7: 106.4
- P4-C6-O10: 108.0
- P4-C6-C23: 110.8
- C7-C6-O10: 108.4
- C7-C6-C23: 116.0
- O10-C6-C23: 107.1
- C6-C7-N8: 122.3
- C7-N8-O9: 110.8
- C6-O10-C11: 113.2